Conformers (computed, isolated molecules, atoms numbered as in the SMILES, hydrogens last, from a machine-learned potential, ±0.4 kJ/mol):

CP(C)C=C=CCl:

| conformer | shape | energy above the lowest (kJ/mol) |
| --- | --- | --- |
| 1 | C1-P2-C4-C5 -117° | 0.00 |
| 2 | C1-P2-C4-C5 78° | 8.13 |

CP(C)C=C=CN:

| conformer | shape | energy above the lowest (kJ/mol) |
| --- | --- | --- |
| 1 | C1-P2-C4-C5 14°; C5-C6-N7-H16 140° | 0.00 |
| 2 | C1-P2-C4-C5 14°; C5-C6-N7-H16 -143° | 1.28 |
| 3 | C1-P2-C4-C5 -118°; C5-C6-N7-H16 -141° | 1.36 |